# Electron affinities of radicals (computed, isolated molecules, 298.15 K, ±0.5 kcal/mol)

{"radical": "[O]C(=O)CC=CCOO", "anion": "O=C([O-])CC=CCOO", "electron_affinity_kcal_per_mol": 93.4}
{"radical": "O=C(O)[CH]C=CCOO", "anion": "O=C(O)[CH-]C=CCOO", "electron_affinity_kcal_per_mol": 52.9}
{"radical": "[O]OCC=CCC(=O)O", "anion": "O=C(O)CC=CCO[O-]", "electron_affinity_kcal_per_mol": 33.5}
{"radical": "C=C(C=C[NH])N(C)C", "anion": "C=C(C=C[NH-])N(C)C", "electron_affinity_kcal_per_mol": 33.7}
{"radical": "C[N]C(=O)C(N)F", "anion": "C[N-]C(=O)C(N)F", "electron_affinity_kcal_per_mol": 68.7}
{"radical": "CNC(=O)[C](N)F", "anion": "CNC(=O)[C-](N)F", "electron_affinity_kcal_per_mol": 22.2}